**Vibrations, calculated (isolated molecules, harmonic)**

**O=C(CBr)C1CC1, C5H7BrO**

Vibrational wavenumbers, cm⁻¹: 49, 61, 140, 238, 264, 372, 528, 635, 735, 764, 811, 841, 882, 928, 933, 1058, 1092, 1101, 1116, 1127, 1215, 1217, 1225, 1237, 1431, 1463, 1465, 1502, 1757, 3099, 3154, 3156, 3190, 3202, 3247, 3260
Zero-point energy: 3.006 eV
Entropy at 298.15 K (vibrations below 60 cm^-1 counted as 60): 373.8 J/(mol K)
Rotational constants (GHz): 3.800, 0.893, 0.794

**O=C(CBr)c1ccncc1, C7H6BrNO**

Vibrational wavenumbers, cm⁻¹: 34, 69, 119, 163, 215, 361, 382, 439, 470, 541, 624, 674, 723, 750, 764, 848, 892, 916, 988, 1008, 1010, 1052, 1088, 1108, 1146, 1233, 1241, 1256, 1312, 1358, 1440, 1474, 1528, 1607, 1641, 1748, 3111, 3179, 3183, 3194, 3209, 3218
Zero-point energy: 3.181 eV
Entropy at 298.15 K (vibrations below 60 cm^-1 counted as 60): 401.6 J/(mol K)
Rotational constants (GHz): 1.905, 0.534, 0.445

**O=C(CC(F)(F)F)C(F)(F)F, C4H2F6O**

Vibrational wavenumbers, cm⁻¹: 24, 47, 79, 122, 207, 228, 307, 334, 398, 444, 507, 526, 543, 571, 611, 662, 756, 798, 872, 952, 1066, 1164, 1194, 1209, 1250, 1290, 1311, 1365, 1384, 1467, 1812, 3094, 3164
Zero-point energy: 1.845 eV
Entropy at 298.15 K (vibrations below 60 cm^-1 counted as 60): 418.5 J/(mol K)
Rotational constants (GHz): 1.968, 0.765, 0.689

**O=C(CC(F)F)Oc1ccccc1, C9H8F2O2**

Vibrational wavenumbers, cm⁻¹: 19, 26, 55, 79, 102, 172, 258, 280, 367, 402, 417, 473, 504, 562, 576, 610, 624, 699, 728, 783, 836, 841, 908, 919, 967, 982, 1004, 1021, 1044, 1080, 1095, 1109, 1152, 1173, 1183, 1205, 1233, 1258, 1323, 1348, 1352, 1406, 1450, 1463, 1492, 1530, 1645, 1650, 1818, 3080, 3132, 3148, 3190, 3198, 3208, 3215, 3219
Zero-point energy: 4.254 eV
Entropy at 298.15 K (vibrations below 60 cm^-1 counted as 60): 451.9 J/(mol K)
Rotational constants (GHz): 2.692, 0.332, 0.311

**O=C(CC(F)F)[N+](=O)[O-], C3H3F2NO3**

Vibrational wavenumbers, cm⁻¹: 37, 55, 96, 137, 248, 347, 369, 399, 470, 539, 566, 674, 758, 858, 902, 1032, 1080, 1140, 1162, 1237, 1337, 1356, 1403, 1438, 1453, 1632, 1896, 3085, 3120, 3139
Zero-point energy: 1.982 eV
Entropy at 298.15 K (vibrations below 60 cm^-1 counted as 60): 390.6 J/(mol K)
Rotational constants (GHz): 3.639, 0.879, 0.763